**Conformers, computed (gas phase, atoms numbered as in the SMILES, hydrogens last, from a machine-learned potential, ±0.1 kcal/mol)**

O=C[C@@]12CCC[C@@]13CCC[C@@]3(C(=O)Oc1cccnc1)CS2:

conformer: shape, energy above the lowest (kcal/mol)
1: O1-C2-C3-C4 -16°; C10-C11-C12-O13 140°; C11-C12-O14-C15 -175°; C12-O14-C15-C16 -111°, 0.00
2: O1-C2-C3-C4 -7°; C10-C11-C12-O13 122°; C11-C12-O14-C15 -179°; C12-O14-C15-C16 -85°, 0.67
3: O1-C2-C3-C4 -19°; C10-C11-C12-O13 137°; C11-C12-O14-C15 -174°; C12-O14-C15-C16 -60°, 0.67
4: O1-C2-C3-C4 -11°; C10-C11-C12-O13 -27°; C11-C12-O14-C15 175°; C12-O14-C15-C16 -56°, 0.89
5: O1-C2-C3-C4 2°; C10-C11-C12-O13 -81°; C11-C12-O14-C15 -175°; C12-O14-C15-C16 -120°, 1.26

O=C[C@@]12CCC[C@@]13CCC[C@]3(C(=O)Oc1cccnc1)CS2:

1: O1-C2-C3-C4 -45°; C10-C11-C12-O13 106°; C11-C12-O14-C15 179°; C12-O14-C15-C16 -60°, 0.00
2: O1-C2-C3-C4 -73°; C10-C11-C12-O13 -165°; C11-C12-O14-C15 174°; C12-O14-C15-C16 -61°, 0.06
3: O1-C2-C3-C4 108°; C10-C11-C12-O13 90°; C11-C12-O14-C15 -171°; C12-O14-C15-C16 59°, 0.07
4: O1-C2-C3-C4 -74°; C10-C11-C12-O13 11°; C11-C12-O14-C15 -180°; C12-O14-C15-C16 65°, 0.28

O=CN(COc1ccccc1)CC1CCC1:

1: O1-C2-N3-C4 175°; C2-N3-C4-O5 -92°; N3-C4-O5-C6 -175°; C4-O5-C6-C7 176°; C2-N3-C12-C13 98°, 0.00
2: O1-C2-N3-C4 -177°; C2-N3-C4-O5 99°; N3-C4-O5-C6 173°; C4-O5-C6-C7 -174°; C2-N3-C12-C13 102°, 0.14
3: O1-C2-N3-C4 175°; C2-N3-C4-O5 -97°; N3-C4-O5-C6 -175°; C4-O5-C6-C7 176°; C2-N3-C12-C13 -102°, 0.14
4: O1-C2-N3-C4 177°; C2-N3-C4-O5 -99°; N3-C4-O5-C6 -173°; C4-O5-C6-C7 -6°; C2-N3-C12-C13 -89°, 0.23
5: O1-C2-N3-C4 -170°; C2-N3-C4-O5 90°; N3-C4-O5-C6 177°; C4-O5-C6-C7 4°; C2-N3-C12-C13 96°, 0.59

O=C(Nc1cccnc1)Nc1cccc(NC(=O)c2nnno2)c1:

1: O1-C2-N3-C4 0°; C2-N3-C4-C5 0°; O1-C2-N10-C11 0°; C2-N10-C11-C12 180°; C14-C15-N16-C17 0°, 0.00
2: O1-C2-N3-C4 180°; C2-N3-C4-C5 -56°; O1-C2-N10-C11 -1°; C2-N10-C11-C12 172°; C14-C15-N16-C17 3°, 0.51
3: O1-C2-N3-C4 0°; C2-N3-C4-C5 11°; O1-C2-N10-C11 -180°; C2-N10-C11-C12 -131°; C14-C15-N16-C17 -2°, 1.08
4: O1-C2-N3-C4 -1°; C2-N3-C4-C5 179°; O1-C2-N10-C11 3°; C2-N10-C11-C12 -8°; C14-C15-N16-C17 -180°, 1.28
5: O1-C2-N3-C4 0°; C2-N3-C4-C5 -15°; O1-C2-N10-C11 1°; C2-N10-C11-C12 -19°; C14-C15-N16-C17 0°, 1.46

COC(=O)c1cc(C=O)on1:

1: C1-O2-C3-O4 0°; O2-C3-C5-C6 -180°; C6-C7-C8-O9 1°, 0.00
2: C1-O2-C3-O4 0°; O2-C3-C5-C6 0°; C6-C7-C8-O9 0°, 0.96
3: C1-O2-C3-O4 0°; O2-C3-C5-C6 180°; C6-C7-C8-O9 -179°, 1.06
4: C1-O2-C3-O4 0°; O2-C3-C5-C6 0°; C6-C7-C8-O9 179°, 2.33

N#CC[C@@H](O)CCF:

1: C2-C3-C4-O5 174°; C3-C4-O5-H12 169°; C3-C4-C6-C7 169°; C4-C6-C7-F8 59°, 0.00
2: C2-C3-C4-O5 59°; C3-C4-O5-H12 -68°; C3-C4-C6-C7 175°; C4-C6-C7-F8 -65°, 0.34
3: C2-C3-C4-O5 179°; C3-C4-O5-H12 80°; C3-C4-C6-C7 -50°; C4-C6-C7-F8 -53°, 0.86
4: C2-C3-C4-O5 -71°; C3-C4-O5-H12 167°; C3-C4-C6-C7 167°; C4-C6-C7-F8 59°, 1.19
5: C2-C3-C4-O5 -68°; C3-C4-O5-H12 69°; C3-C4-C6-C7 52°; C4-C6-C7-F8 53°, 1.37